# Electron affinities of radicals (calculated, isolated molecules, 298.15 K, ±0.6 kcal/mol)

radical	anion	electron affinity (kcal/mol)
[NH]c1cccc(S(=O)(=O)NCc2ccccc2)c1	[NH-]c1cccc(S(=O)(=O)NCc2ccccc2)c1	52.8
O=C(O)[CH]NS(=O)(=O)c1cccc(Br)c1	O=C(O)[CH-]NS(=O)(=O)c1cccc(Br)c1	54.3
[NH]c1cccc(S(=O)(=O)NC[N+](=O)[O-])c1	[NH-]c1cccc(S(=O)(=O)NC[N+](=O)[O-])c1	55.9
Nc1cccc(S(=O)(=O)[N]Cc2ccccc2)c1	Nc1cccc(S(=O)(=O)[N-]Cc2ccccc2)c1	75.3
Nc1cccc(S(=O)(=O)[N]C[N+](=O)[O-])c1	Nc1cccc(S(=O)(=O)[N-]C[N+](=O)[O-])c1	90.2
O=C(O)C[N]S(=O)(=O)c1cccc(Br)c1	O=C(O)C[N-]S(=O)(=O)c1cccc(Br)c1	94.8
[O]C(=O)CNS(=O)(=O)c1cccc(Br)c1	O=C([O-])CNS(=O)(=O)c1cccc(Br)c1	101.9